Geometry, computed (gas phase, Å, at the energy minimum)

27
C7H17N3
C -2.076 -1.017 0.540
N 1.695 0.745 -0.387
C -0.830 -1.850 0.300
C 1.922 1.439 0.870
H -0.821 1.852 -0.926
C 0.384 0.118 -0.487
H 1.365 2.383 0.945
H 1.188 -1.541 0.307
H -0.761 1.411 0.784
H -2.200 -0.137 -1.415
H -0.658 -2.636 2.149
C -0.825 1.012 -0.229
H -0.882 -2.262 -0.719
H 1.342 2.516 -1.531
N -0.805 -2.977 1.206
H 1.634 0.794 1.696
H 3.013 1.943 -1.458
H 1.833 1.075 -2.445
H 2.983 1.669 0.957
C 1.975 1.617 -1.511
H -0.030 -3.591 0.991
N 0.347 -0.992 0.456
H 0.312 -0.244 -1.527
H -2.952 -1.647 0.391
H -2.979 0.815 -0.166
H -2.069 -0.693 1.585
C -2.105 0.198 -0.378
SMILES: CN(C)[C@@H]1CCC[C@H](N)N1